Electron affinities of radicals, calculated (isolated molecules, 298.15 K, ±2 kJ/mol)

radical,anion,electron affinity (kJ/mol)
[CH2]C(=O)NC#CC1CS1,[CH2-]C(=O)NC#CC1CS1,208
[O]c1cccc2cc(C=O)[nH]c12,O=Cc1cc2cccc([O-])c2[nH]1,241
CC(=O)[N]C#CC1CS1,CC(=O)[N-]C#CC1CS1,284
O=CC1=Cc2cccc(O)c2[N]1,O=Cc1cc2cccc(O)c2[n-]1,285